Computed enthalpies of homolysis (gas phase, 298.15 K, some bonds left out, ±0.5 kcal/mol)

OCCOc1cnno1:

bond	radicals formed	enthalpy of homolysis (kcal/mol)
C-O	[CH2]CO + [O]c1cnno1	62.3
C-C	[CH2]O + [CH2]Oc1cnno1	87.7
C-H	O[CH]COc1cnno1 + hydrogen atom ([H])	94.7
C-O	hydroxyl radical ([OH]) + [CH2]COc1cnno1	95.4
C-H	OC[CH]Oc1cnno1 + hydrogen atom ([H])	99.8
O-H	[O]CCOc1cnno1 + hydrogen atom ([H])	107.2
C-H	OCCOc1[c]nno1 + hydrogen atom ([H])	122.1

OCCOc1ncnc2ncccc12:

bond	radicals formed	enthalpy of homolysis (kcal/mol)
C-O	[CH2]CO + [O]c1ncnc2ncccc12	81.3
C-C	[CH2]O + [CH2]Oc1ncnc2ncccc12	87.4
C-H	O[CH]COc1ncnc2ncccc12 + hydrogen atom ([H])	90.8
C-O	hydroxyl radical ([OH]) + [CH2]COc1ncnc2ncccc12	95.8
C-H	OC[CH]Oc1ncnc2ncccc12 + hydrogen atom ([H])	99.4
C-O	[O]CCO + [c]1ncnc2ncccc12	106.2
C-H	OCCOc1ncnc2n[c]ccc12 + hydrogen atom ([H])	106.2
O-H	[O]CCOc1ncnc2ncccc12 + hydrogen atom ([H])	106.9
C-H	OCCOc1n[c]nc2ncccc12 + hydrogen atom ([H])	108.7
C-H	OCCOc1ncnc2ncc[c]c12 + hydrogen atom ([H])	113.2
C-H	OCCOc1ncnc2nc[c]cc12 + hydrogen atom ([H])	114.1

OCCOc1nnn[nH]1:

bond	radicals formed	enthalpy of homolysis (kcal/mol)
C-O	[CH2]CO + [O]c1nnn[nH]1	72.7
C-C	[CH2]O + [CH2]Oc1nnn[nH]1	89.2
C-H	O[CH]COc1nnn[nH]1 + hydrogen atom ([H])	90.4
C-O	hydroxyl radical ([OH]) + [CH2]COc1nnn[nH]1	96.0
C-H	OC[CH]Oc1nnn[nH]1 + hydrogen atom ([H])	100.3
N-H	OCCOC1=NN=N[N]1 + hydrogen atom ([H])	102.1
O-H	[O]CCOc1nnn[nH]1 + hydrogen atom ([H])	107.3
C-O	[O]CCO + [c]1nnn[nH]1	113.3

OCCSc1cscn1:

bond	radicals formed	enthalpy of homolysis (kcal/mol)
C-S	[CH2]CO + [S]c1cscn1	70.7
C-C	[CH2]O + [CH2]Sc1cscn1	82.8
C-S	OCC[S] + [c]1cscn1	90.3
C-H	O[CH]CSc1cscn1 + hydrogen atom ([H])	90.8
C-O	hydroxyl radical ([OH]) + [CH2]CSc1cscn1	95.1
C-H	OC[CH]Sc1cscn1 + hydrogen atom ([H])	96.8
O-H	[O]CCSc1cscn1 + hydrogen atom ([H])	106.9
C-H	OCCSc1cs[c]n1 + hydrogen atom ([H])	112.0
C-H	OCCSc1[c]scn1 + hydrogen atom ([H])	119.8